Geometry, computed (isolated molecules, Å, at the energy minimum)

20
C8H7NO4
H -0.3381 -2.9404 -0.6053
H -3.0047 -3.1761 0.0182
O 2.3566 1.6788 2.1462
N 0.4163 1.0289 -1.5667
C -2.8748 -1.0120 0.1330
C -2.4249 -2.2744 -0.0591
O 0.9690 3.1995 -0.8339
H 1.3153 -0.7502 -0.7713
C -0.7561 -0.8238 -0.3653
C -1.0359 -2.1514 -0.3870
H 0.2367 1.0376 -2.5570
C 0.8561 1.0104 0.4700
O -1.8722 -0.1108 -0.0473
O 3.1189 0.2237 0.6184
H 3.2773 1.6077 2.4294
C 0.7780 2.0242 -0.7106
C 0.4917 -0.0629 -0.5864
H -3.8336 -0.6003 0.3871
C 2.2267 0.8979 1.0626
H 0.0977 1.1936 1.2250
SMILES: O=C(O)[C@H]1C(=O)N[C@@H]1c1ccco1